Bond lengths and angles (computed, gas phase, atoms numbered as in the SMILES, hydrogens last)

NCc1ncccc1Cl

| bond | length (Å) |
| --- | --- |
| N1-C2 | 1.447 |
| C2-C3 | 1.516 |
| C3:N4 | 1.332 |
| N4:C5 | 1.337 |
| C5:C6 | 1.386 |
| C6:C7 | 1.389 |
| C7:C8 | 1.383 |
| C8-Cl9 | 1.731 |
| C8:C3 | 1.399 |

| angle | value (degrees) |
| --- | --- |
| N1-C2-C3 | 116.1 |
| C2-C3-N4 | 118.0 |
| C2-C3-C8 | 121.3 |
| N4-C3-C8 | 120.7 |
| C3-N4-C5 | 118.9 |
| N4-C5-C6 | 123.5 |
| C5-C6-C7 | 118.3 |
| C6-C7-C8 | 118.0 |
| C7-C8-Cl9 | 119.5 |
| C7-C8-C3 | 120.6 |
| Cl9-C8-C3 | 119.9 |

Cc1ccc(C[C@](O)(C#N)S(C)(=O)=O)cc1

| bond | length (Å) |
| --- | --- |
| C1-C2 | 1.502 |
| C2:C3 | 1.395 |
| C3:C4 | 1.389 |
| C4:C5 | 1.395 |
| C5-C6 | 1.505 |
| C6-C7 | 1.529 |
| C7-O8 | 1.393 |
| C7-C9 | 1.476 |
| C9#N10 | 1.157 |
| C7-S11 | 1.857 |
| S11-C12 | 1.762 |
| S11=O13 | 1.431 |
| S11=O14 | 1.438 |
| C5:C15 | 1.394 |
| C15:C16 | 1.390 |
| C16:C2 | 1.394 |

| angle | value (degrees) |
| --- | --- |
| C1-C2-C3 | 120.8 |
| C1-C2-C16 | 121.1 |
| C3-C2-C16 | 118.1 |
| C2-C3-C4 | 121.1 |
| C3-C4-C5 | 120.6 |
| C4-C5-C6 | 121.1 |
| C4-C5-C15 | 118.5 |
| C6-C5-C15 | 120.4 |
| C5-C6-C7 | 115.2 |
| C6-C7-O8 | 107.8 |
| C6-C7-C9 | 112.7 |
| C6-C7-S11 | 112.5 |
| O8-C7-C9 | 111.2 |
| O8-C7-S11 | 104.9 |